Bonds broken and formed (calculated, isolated molecules, 298.15 K, bond dissociation enthalpies in kcal/mol, machine-learned potential, ±0.6 kcal/mol)

CC(=O)NC1CCCC(OC(C)=O)C1 + Cl -> CC(=O)OC1CCCC(Cl)C1 + CC(N)=O; broken C-N in CC(=O)NC1CCCC(OC(C)=O)C1 96.0, Cl-H in Cl 103.0; formed C-Cl in CC(=O)OC1CCCC(Cl)C1 85.5, N-H in CC(N)=O 111.6; ΔH 199.0 - 197.1 = 1.9 kcal/mol

CCCCCCC(N)=O + CCl -> CCCC(N)=O + CCCCCl; broken C-C in CCCCCCC(N)=O 88.8, C-Cl in CCl 83.6; formed C-C in CCCC(N)=O 89.8, C-Cl in CCCCCl 85.0; ΔH 172.4 - 174.8 = -2.4 kcal/mol

CC(C)(C)c1ccc(-c2ccccc2)nn1 + C -> Cc1ccccc1 + CC(C)(C)c1cccnn1; broken C-C in CC(C)(C)c1ccc(-c2ccccc2)nn1 115.8, C-H in C 104.7; formed C-C in Cc1ccccc1 103.0, C-H in CC(C)(C)c1cccnn1 109.1; ΔH 220.5 - 212.1 = 8.4 kcal/mol